**Heats of reaction, computed (isolated molecules, 298.15 K, ±4 kJ/mol)**

| reaction | heat of reaction (kJ/mol) |
| --- | --- |
| O=C(O)OB(O)n1cnc2ccccc21 + O[N+](=O)[O-] -> O=C(O)OB(O)n1cnc2cccc([N+](=O)[O-])c21 + O | -101 |